Computed geometry and vibrations (isolated molecules, Å, at the energy minimum):

O=S(=O)(Nc1ccsc1)[C@H]1CCC[C@H]2CCCN[C@@H]21, C13H20N2O2S2:

39
C13H20N2O2S2
H 1.88 -3.25 1.52
C 2.86 -1.45 -1.24
C -5.12 0.17 0.51
H 0.84 -1.07 -1.81
C 1.94 0.78 -1.98
H -6.03 0.09 -0.06
H 1.42 2.47 -0.71
H -2.17 2.74 1.10
H 2.90 -1.81 1.48
C -0.24 0.45 0.07
C -3.12 0.93 1.39
C 1.00 1.92 -1.56
C 1.63 -0.54 -1.27
H -1.03 -0.30 0.07
H 3.68 -0.89 -0.77
H 1.85 -3.33 -0.94
C 2.11 -2.36 0.94
N -2.06 1.84 1.56
H 1.85 0.32 0.68
C -4.21 1.18 0.50
C 2.61 -2.72 -0.44
S -4.66 -1.09 1.58
O 0.27 2.57 1.57
H 0.51 -1.38 1.75
N 0.89 -1.57 0.83
H -4.30 2.07 -0.11
H 3.18 -1.67 -2.26
S -0.49 1.36 1.59
H 3.52 -3.31 -0.37
H 2.97 1.07 -1.76
H -0.78 0.79 -1.97
C 1.11 -0.30 0.15
C -3.24 -0.27 2.05
H 0.89 2.64 -2.37
C -0.36 1.37 -1.15
H -1.06 2.18 -0.95
H 1.88 0.62 -3.05
H -2.57 -0.68 2.78
O -0.35 0.43 2.66

Harmonic vibrations (cm^-1): 20, 28, 31, 68, 96, 129, 148, 168, 191, 206, 258, 286, 304, 324, 334, 354, 360, 379, 427, 456, 461, 462, 478, 512, 555, 560, 597, 603, 626, 642, 685, 712, 750, 796, 803, 834, 858, 867, 877, 881, 894, 896, 904, 911, 934, 945, 982, 1000, 1026, 1032, 1052, 1095, 1098, 1113, 1136, 1139, 1156, 1168, 1177, 1188, 1201, 1205, 1216, 1234, 1243, 1272, 1289, 1301, 1316, 1331, 1335, 1347, 1362, 1369, 1377, 1382, 1387, 1392, 1397, 1406, 1423, 1450, 1481, 1485, 1490, 1496, 1499, 1509, 1516, 1518, 1594, 2914, 2940, 3006, 3015, 3033, 3040, 3042, 3058, 3063, 3065, 3074, 3084, 3087, 3092, 3107, 3210, 3259, 3270, 3524, 3604
Zero-point energy: 863 kJ/mol
Entropy at 298.15 K (vibrations below 60 cm^-1 counted as 60): 555.3 J/(mol K)
Rotational constants (GHz): 0.518, 0.207, 0.187

O=S(=O)(Nc1ccsc1)c1ccc(CCO)cc1, C12H13NO3S2:

31
C12H13NO3S2
H 2.60 0.48 -1.55
S 1.98 2.26 0.60
H -0.70 -3.04 -1.83
O 1.21 3.32 1.16
O -2.33 -2.40 -0.71
C -0.81 0.41 3.63
S -0.55 -1.21 3.14
H 1.15 -1.01 -2.90
H -2.31 -3.29 -2.51
C 0.71 -0.33 -2.18
C 1.16 0.54 2.42
C -0.43 1.42 -0.34
C -1.55 -1.29 -2.75
C -0.68 -0.31 -2.02
N 2.27 1.18 1.83
C 0.89 -0.80 2.31
H -2.54 -0.87 -2.91
C -1.69 -2.59 -1.96
H -1.12 -1.52 -3.73
H 3.02 0.55 1.55
C 1.52 0.49 -1.42
O 3.25 2.48 -0.01
C -1.24 0.59 -1.11
H 1.46 -1.54 1.78
H -1.66 0.66 4.23
C 0.18 1.24 3.19
H -2.32 0.63 -0.99
H -0.86 2.11 0.38
H 0.23 2.30 3.38
C 0.95 1.36 -0.50
H -1.77 -1.84 -0.17

Harmonic vibrations (cm^-1): 3, 28, 47, 59, 65, 109, 116, 149, 173, 218, 277, 287, 311, 317, 350, 358, 407, 413, 440, 465, 471, 521, 548, 575, 594, 626, 642, 651, 679, 688, 731, 746, 786, 802, 840, 847, 859, 867, 886, 903, 914, 953, 974, 981, 996, 1038, 1050, 1090, 1099, 1118, 1128, 1188, 1192, 1199, 1210, 1226, 1234, 1264, 1328, 1337, 1342, 1360, 1390, 1419, 1425, 1440, 1445, 1475, 1486, 1512, 1533, 1586, 1618, 1648, 3012, 3049, 3104, 3112, 3176, 3186, 3201, 3214, 3238, 3242, 3259, 3564, 3806
Zero-point energy: 623 kJ/mol
Entropy at 298.15 K (vibrations below 60 cm^-1 counted as 60): 550.8 J/(mol K)
Rotational constants (GHz): 0.449, 0.311, 0.212

O=S(=O)(Nc1ccsc1)c1cccnc1, C9H8N2O2S2:

23
C9H8N2O2S2
H -0.81 0.97 2.95
O 1.48 1.85 2.21
C -0.85 0.05 2.37
S -0.92 0.39 -3.33
N -1.85 -0.78 2.63
C 1.37 0.67 -2.22
C -0.86 1.18 -1.81
H 0.11 2.56 0.23
C 0.77 0.15 -3.33
C -1.89 -1.93 1.93
H 1.25 -0.34 -4.17
C 0.10 -1.41 0.71
H 2.43 0.65 -2.02
N 0.78 1.90 -0.13
H 0.87 -1.64 -0.01
C -0.94 -2.28 0.98
H -1.02 -3.23 0.46
S 1.39 0.97 1.10
O 2.51 0.27 0.57
H -1.76 1.53 -1.34
C 0.42 1.27 -1.35
C 0.14 -0.22 1.43
H -2.71 -2.59 2.16

Harmonic vibrations (cm^-1): 25, 32, 41, 109, 118, 184, 235, 280, 304, 318, 377, 402, 420, 468, 475, 545, 562, 605, 618, 634, 653, 685, 717, 733, 756, 788, 818, 847, 870, 904, 914, 959, 976, 986, 1013, 1040, 1052, 1099, 1127, 1140, 1190, 1209, 1222, 1265, 1266, 1342, 1357, 1427, 1446, 1450, 1475, 1501, 1585, 1618, 1622, 3181, 3191, 3204, 3218, 3241, 3246, 3260, 3568
Zero-point energy: 430 kJ/mol
Entropy at 298.15 K (vibrations below 60 cm^-1 counted as 60): 473.9 J/(mol K)
Rotational constants (GHz): 0.711, 0.421, 0.316